# Computed conformers (gas phase, atoms numbered as in the SMILES, hydrogens last, machine-learned potential, ±0.4 kJ/mol)

## C=C/C=C(\CN)C(=O)C(C)C

conformer: shape | relative energy (kJ/mol)
- 1: C1-C2-C3-C4 -179°; C3-C4-C5-N6 104°; C4-C5-N6-H18 -54°; C3-C4-C7-O8 -173°; C4-C7-C9-C10 76° | 0.0
- 2: C1-C2-C3-C4 -180°; C3-C4-C5-N6 104°; C4-C5-N6-H18 -176°; C3-C4-C7-O8 -175°; C4-C7-C9-C10 -83° | 2.6
- 3: C1-C2-C3-C4 179°; C3-C4-C5-N6 104°; C4-C5-N6-H18 -175°; C3-C4-C7-O8 -173°; C4-C7-C9-C10 -161° | 2.9
- 4: C1-C2-C3-C4 38°; C3-C4-C5-N6 -97°; C4-C5-N6-H18 -64°; C3-C4-C7-O8 171°; C4-C7-C9-C10 -153° | 11.1

## C=C/C=C(\CN)C(=O)C(F)(F)F

- 1: C1-C2-C3-C4 -180°; C3-C4-C5-N6 105°; C4-C5-N6-H19 65°; C3-C4-C7-O8 -177°; C4-C7-C9-F10 179° | 0.0
- 2: C1-C2-C3-C4 180°; C3-C4-C5-N6 108°; C4-C5-N6-H19 72°; C3-C4-C7-O8 -177°; C4-C7-C9-F10 179° | 3.2
- 3: C1-C2-C3-C4 180°; C3-C4-C5-N6 88°; C4-C5-N6-H19 66°; C3-C4-C7-O8 -6°; C4-C7-C9-F10 58° | 9.4
- 4: C1-C2-C3-C4 -38°; C3-C4-C5-N6 96°; C4-C5-N6-H19 65°; C3-C4-C7-O8 -171°; C4-C7-C9-F10 176° | 11.5